Isomers (calculated, gas phase, 298.15 K)

**C14H15N (±0.2 kcal/mol)**

isomer	relative enthalpy (kcal/mol)
C=C(/C=C/c1ccc(C#N)cc1)C(C)C	0.0
C=C(/C=C\c1ccc(C#N)cc1)C(C)C	4.5

**C11H16N2O2 (±0.7 kcal/mol)**

isomer	relative enthalpy (kcal/mol)
C[C@@H]1CC[C@@H](Oc2ccnc(O)n2)CC1	0.0
C[C@H](Cc1ccc(N)cc1)OC(=O)CN	4.8
CO[C@H](NC(=O)c1ccccc1)N(C)C	24.1
CO/C(Cc1ccc(N)cc1)=N/CCO	29.7
COCCOC(=N)Cc1ccc(N)cc1	33.1
CC(C)c1cc(N(C)C)cc([N+](=O)[O-])c1	81.8

**C7H8FN (±0.19 kcal/mol)**

isomer	relative enthalpy (kcal/mol)
CC#C/N=C/C=C/CF	0.0
CC#C/N=C\C=C\CF	0.7
CC#C/N=C/C=C\CF	1.8
CC#C/N=C\C=C/CF	3.3

**C13H17NO2S2 (±0.3 kcal/mol)**

isomer	relative enthalpy (kcal/mol)
O=S(=O)(c1cnsc1)[C@H]1CC[C@]23CCC[C@H]2C[C@H]13	0.0
O=S(=O)(c1cnsc1)[C@H]1CC[C@]23CCC[C@@H]2C[C@H]13	23.0
O=S(=O)(c1cnsc1)[C@H]1CC[C@]23CCC[C@H]2C[C@@H]13	26.9
O=S(=O)(c1cnsc1)[C@H]1CC[C@]23CCC[C@@H]2C[C@@H]13	80.6

**C7H12ClF2NS (±0.5 kcal/mol)**

isomer	relative enthalpy (kcal/mol)
CS[C@H]1NC[C@H](C(F)F)C[C@H]1Cl	0.0
CN[C@H]1S[C@H](Cl)[C@@H](C(F)F)[C@@H]1C	2.3

**C6H5F2NO2 (±0.5 kcal/mol)**

isomer	relative enthalpy (kcal/mol)
O=C(NC(F)F)c1ccco1	0.0
O=Cc1c(C(F)F)c[nH]c1O	0.2
N#C[C@H]1C[C@]1(C(=O)O)C(F)F	10.4
N#CCC(=O)/C=C(\O)C(F)F	12.8
N#C/C=C/C(=O)OCC(F)F	14.6
N#CCC(=O)C(=O)CC(F)F	14.9
N#CC(=O)/C=C/[C@H](O)C(F)F	28.3
CC(=O)c1cc(C(F)F)no1	34.6
CC(=O)c1cc(C(F)F)on1	35.8
O/N=C/c1occc1C(F)F	50.7
FC(F)c1cc([C@H]2CO2)on1	63.7
C#C/C=N\OC(=O)CC(F)F	74.9

**C13H25NO2S2 (±0.8 kcal/mol)**

isomer	relative enthalpy (kcal/mol)
O=S(=O)(N[C@H]1CCCCCCS1)C1CCCCC1	0.0
O=S(=O)(NC1CCCCCCC1)[C@H]1CCCCS1	4.7

**C8H13F2NO2 (±0.2 kcal/mol)**

isomer	relative enthalpy (kcal/mol)
CO/C(CCC(C)=O)=N/CC(F)F	0.0
CO/C(CCC(C)=O)=N\CC(F)F	1.8